# Geometry and vibrations (calculated, gas phase, Å, at the energy minimum)

## C1CC[C@@H]2CC[C@H]3CNCCC[C@@]23CC1, C14H25N

Harmonic vibrations (cm^-1): 50, 107, 154, 161, 201, 216, 265, 274, 288, 309, 316, 345, 381, 399, 413, 440, 496, 513, 534, 554, 569, 624, 671, 755, 777, 817, 839, 851, 857, 876, 893, 900, 909, 937, 950, 967, 992, 1006, 1026, 1034, 1038, 1051, 1071, 1079, 1112, 1113, 1130, 1142, 1157, 1168, 1193, 1206, 1219, 1232, 1240, 1253, 1260, 1270, 1293, 1299, 1307, 1311, 1318, 1325, 1346, 1354, 1362, 1373, 1379, 1382, 1387, 1391, 1395, 1398, 1403, 1406, 1421, 1477, 1480, 1485, 1489, 1494, 1495, 1502, 1503, 1509, 1513, 1514, 1524, 2952, 2966, 2985, 3004, 3009, 3010, 3014, 3017, 3020, 3028, 3038, 3044, 3048, 3050, 3052, 3054, 3057, 3060, 3062, 3071, 3080, 3083, 3091, 3096, 3563
Zero-point energy: 986 kJ/mol
Entropy at 298.15 K (vibrations below 60 cm^-1 counted as 60): 463.0 J/(mol K)
Rotational constants (GHz): 0.972, 0.505, 0.393

40
C1CC[C@@H]2CC[C@H]3CNCCC[C@@]23CC1 C14H25N
H -1.4412 1.4011 3.7623
H 2.8345 -0.2307 -0.4609
H 1.8407 2.4671 0.5781
C -0.0110 1.5702 2.1696
H -0.3215 2.4821 1.6497
H 0.9859 -3.5097 -1.8565
C 0.4768 -2.5902 -2.1511
H -2.3551 -0.8580 0.8360
C -2.4964 0.9720 1.9618
H -0.0701 -2.8029 -3.0808
H 1.6361 0.3009 -3.2229
C 0.0970 0.1175 -0.0502
H 1.1240 -0.1776 1.8240
H 0.6700 1.8969 2.9601
C -1.2319 0.9078 2.8108
H 2.8800 1.3543 1.4610
C 0.8036 0.6861 1.2324
C 0.0892 -1.4204 0.0879
H -0.4376 -1.6614 1.0130
H 1.1183 -1.7569 0.2311
H -1.3406 -1.6178 -1.5192
H -0.0165 -0.2151 -2.9521
H -3.3385 0.5951 2.5469
H 2.0966 -1.8229 -3.1016
H -0.9979 -3.1127 -0.7018
H -1.5958 0.4099 -1.3214
C -2.4363 0.2136 0.6412
H -1.2669 1.7612 -0.2833
C -0.5328 -2.1980 -1.0727
C 1.0024 0.5992 -1.2181
C 2.3856 0.7542 -0.5991
H 0.6521 1.6052 -1.4848
H -3.3914 0.3517 0.1291
C -1.3171 0.6682 -0.2964
N 1.5011 -1.5689 -2.3284
C 0.9894 -0.2150 -2.5103
H -2.7140 2.0239 1.7501
H -0.9964 -0.1336 3.0520
C 2.0672 1.4080 0.7366
H 3.0584 1.3459 -1.2219

## C1CC[C@@H]2CC[C@H]3CNCCC[C@]23CC1, C14H25N

Harmonic vibrations (cm^-1): 118, 124, 166, 168, 190, 212, 254, 272, 298, 324, 341, 347, 376, 407, 434, 443, 483, 508, 533, 536, 585, 595, 658, 730, 777, 791, 812, 846, 874, 887, 904, 909, 936, 946, 959, 961, 987, 994, 1007, 1052, 1063, 1067, 1085, 1092, 1105, 1121, 1127, 1132, 1158, 1172, 1185, 1203, 1224, 1237, 1241, 1244, 1263, 1272, 1279, 1297, 1312, 1319, 1322, 1323, 1350, 1352, 1374, 1378, 1381, 1385, 1387, 1392, 1398, 1399, 1409, 1417, 1429, 1478, 1486, 1490, 1495, 1495, 1498, 1506, 1507, 1512, 1514, 1517, 1525, 2958, 2962, 3004, 3010, 3012, 3015, 3018, 3020, 3020, 3024, 3025, 3028, 3033, 3041, 3055, 3058, 3063, 3069, 3072, 3076, 3086, 3091, 3094, 3097, 3558
Zero-point energy: 988 kJ/mol
Entropy at 298.15 K (vibrations below 60 cm^-1 counted as 60): 454.9 J/(mol K)
Rotational constants (GHz): 0.902, 0.538, 0.437

40
C1CC[C@@H]2CC[C@H]3CNCCC[C@]23CC1 C14H25N
C 1.7089 1.3910 1.3744
H 2.4763 2.1620 1.2666
H 0.4810 1.4564 -2.5911
C 1.5550 -1.8260 0.4708
H -0.1501 2.9777 -0.0107
C -0.0427 0.1145 -0.1183
H 1.1872 -0.9976 -1.4777
C 1.0844 1.1877 0.0050
H -3.7761 -1.6979 0.0676
C 0.6175 -1.1974 -0.5638
H -1.3050 0.8945 1.4303
N -2.3864 -1.3082 -1.3971
C -0.8681 -0.0731 1.1624
H 1.3335 3.1367 -0.9549
H 1.6858 -0.3106 2.7273
C -1.0046 0.7320 -1.1807
H 1.9671 -2.7327 0.0215
C -2.9775 -0.9750 -0.1027
C 2.3509 0.1260 1.9794
C -1.9849 -1.1157 1.0536
H 1.8864 0.8436 -0.6551
H -0.8725 2.5688 -2.3631
H 3.4055 -1.6627 1.5108
H -1.7864 1.2426 -0.6108
H -2.4059 0.3610 -2.7279
C 2.7265 -0.9828 0.9912
H -0.9846 -0.6791 -2.8041
H 0.9700 -2.1624 1.3327
C -1.7070 -0.2279 -2.1182
H -3.0906 -1.7146 -1.9942
H -2.5540 -1.0926 1.9870
H 0.9694 1.7976 2.0685
H 3.2486 0.4226 2.5250
C -0.2227 1.8563 -1.8549
H -0.2331 -0.3600 2.0003
H -1.5463 -2.1133 0.9788
C 0.5405 2.4444 -0.6714
H -0.1450 -1.9300 -0.8266
H -3.4491 0.0176 -0.0834
H 3.2980 -0.5734 0.1536